Computed bond dissociation enthalpies (gas phase, 298.15 K, ±0.5 kcal/mol)

**C#CCC=CCC(C)C**

bond: radicals formed, bond dissociation enthalpy (kcal/mol)
C-C: [C]#C + [CH2]C=CCC(C)C, 110.1
C-C: C#C[CH2] + [CH]=CCC(C)C, 89.8
C-C: [CH]=CCC#C + [CH2]C(C)C, 102.2
C-C: C#CCC=C[CH2] + C[CH]C, 73.8
C-C: C#CCC=CC[CH]C + [CH3], 89.0
C-H: [C]#CCC=CCC(C)C + [H], 133.3
C-H: C#C[CH]C=CCC(C)C + [H], 78.4
C-H: C#CC[C]=CCC(C)C + [H], 109.8
C-H: C#CCC=[C]CC(C)C + [H], 108.7
C-H: C#CCC=C[CH]C(C)C + [H], 86.3
C-H: C#CCC=CC[C](C)C + [H], 97.3
C-H: C#CCC=CCC([CH2])C + [H], 101.7

**C#CCC=CCC=[N+]=[N-]**

C-C: [C]#C + [CH2]C=CCC=[N+]=[N-], 110.4
C-C: C#C[CH2] + [CH]=CCC=[N+]=[N-], 90.1
C-C: [CH]=CCC#C + [CH2]C=[N+]=[N-], 83.5
C-C: C#CCC=C[CH2] + [CH]=[N+]=[N-], 71.5
C-H: [C]#CCC=CCC=[N+]=[N-] + [H], 133.4
C-H: C#C[CH]C=CCC=[N+]=[N-] + [H], 78.9
C-H: C#CC[C]=CCC=[N+]=[N-] + [H], 110.0
C-H: C#CCC=[C]CC=[N+]=[N-] + [H], 109.3
C-H: C#CCC=C[CH]C=[N+]=[N-] + [H], 73.9
C-H: C#CCC=CC[C]=[N+]=[N-] + [H], 96.0